**Vibrations of C1CC[C@@]23OCCC[C@@H]2CNC[C@H]3C1, C12H21NO (computed, gas phase, harmonic)**

Vibrational wavenumbers, cm⁻¹: 103, 143, 162, 200, 214, 269, 288, 340, 348, 368, 376, 415, 434, 452, 475, 521, 542, 554, 603, 681, 698, 796, 806, 844, 871, 872, 884, 900, 904, 921, 950, 970, 984, 1004, 1014, 1017, 1062, 1074, 1082, 1098, 1120, 1131, 1142, 1160, 1166, 1194, 1202, 1212, 1239, 1250, 1265, 1292, 1298, 1311, 1321, 1331, 1350, 1354, 1363, 1370, 1378, 1383, 1392, 1394, 1398, 1401, 1407, 1414, 1484, 1485, 1488, 1493, 1495, 1496, 1500, 1507, 1514, 1522, 3011, 3012, 3018, 3022, 3023, 3026, 3031, 3036, 3039, 3044, 3048, 3064, 3068, 3074, 3080, 3087, 3095, 3095, 3096, 3105, 3515
Zero-point energy: 850 kJ/mol
Entropy at 298.15 K (vibrations below 60 cm^-1 counted as 60): 429.4 J/(mol K)
Rotational constants (GHz): 0.993, 0.710, 0.547